Calculated deprotonation enthalpies (gas phase, 298.15 K, ±0.5 kcal/mol):

C=CCCC(C=C)OC(C)=O:

| ion formed | atom | deprotonation enthalpy (kcal/mol) |
| --- | --- | --- |
| C=CCCC(C=C)OC([CH2-])=O | C | 367.8 |

C=CCCC(C=C)S(C)(=O)=O:

| ion formed | atom | deprotonation enthalpy (kcal/mol) |
| --- | --- | --- |
| C=CCC[C-](C=C)S(C)(=O)=O | C | 351.8 |
| C=CCCC(C=C)S([CH2-])(=O)=O | C | 364.8 |